Reaction energies, computed (gas phase, 298.15 K, ±0.8 kcal/mol)

| reaction | type | heat of reaction (kcal/mol) |
| --- | --- | --- |
| CN(C)N1CC(C(F)(F)F)CC1=O + methane, C → CC1CC(=O)N(N(C)C)C1 + fluoroform, FC(F)F | exchange of groups with methane | 8.0 |
| CN(C)N1CC(C(N)=O)CC1=O + chlorine, ClCl → CN(C)N1C(=O)CC(C(N)=O)C1Cl + hydrogen chloride, Cl | chlorination of a saturated carbon | -32.8 |
| CN(C)N1CC(C2CC2)CC1=O + chlorine, ClCl → CN(CCl)N1CC(C2CC2)CC1=O + hydrogen chloride, Cl | chlorination of a saturated carbon | -31.3 |